Conformers, calculated (gas phase, atoms numbered as in the SMILES, hydrogens last, from a machine-learned potential, ±0.1 kcal/mol)

N#Cc1ccc(CSC(=O)CF)cc1:

| conformer | shape | relative energy (kcal/mol) |
| --- | --- | --- |
| 1 | C5-C6-C7-S8 -74°; C6-C7-S8-C9 -84°; C7-S8-C9-O10 -2°; S8-C9-C11-F12 1° | 0.00 |
| 2 | C5-C6-C7-S8 89°; C6-C7-S8-C9 -179°; C7-S8-C9-O10 0°; S8-C9-C11-F12 0° | 1.11 |
| 3 | C5-C6-C7-S8 -81°; C6-C7-S8-C9 -84°; C7-S8-C9-O10 -7°; S8-C9-C11-F12 166° | 2.06 |

CC(=O)NCNS(=O)(=O)CC1CC1:

| conformer | shape | relative energy (kcal/mol) |
| --- | --- | --- |
| 1 | C1-C2-N4-C5 169°; C2-N4-C5-N6 -65°; N4-C5-N6-S7 -70°; C5-N6-S7-O8 138°; N6-S7-C10-C11 66° | 0.00 |
| 2 | C1-C2-N4-C5 -173°; C2-N4-C5-N6 68°; N4-C5-N6-S7 70°; C5-N6-S7-O8 -7°; N6-S7-C10-C11 -53° | 0.32 |
| 3 | C1-C2-N4-C5 172°; C2-N4-C5-N6 -67°; N4-C5-N6-S7 -69°; C5-N6-S7-O8 134°; N6-S7-C10-C11 -57° | 0.71 |
| 4 | C1-C2-N4-C5 -174°; C2-N4-C5-N6 67°; N4-C5-N6-S7 70°; C5-N6-S7-O8 -6°; N6-S7-C10-C11 -175° | 0.87 |
| 5 | C1-C2-N4-C5 176°; C2-N4-C5-N6 -68°; N4-C5-N6-S7 -172°; C5-N6-S7-O8 180°; N6-S7-C10-C11 -47° | 3.13 |

CS[C@@H]1C[C@@]2(C)CC[C@@]3(NO)CCSCOC[C@H]3[C@@H]2[C@H](O)C[C@H]1O:

| conformer | shape | relative energy (kcal/mol) |
| --- | --- | --- |
| 1 | C1-S2-C3-C4 -142°; C8-C9-N10-O11 57°; C9-N10-O11-H39 128°; C19-C20-O21-H51 175°; C22-C23-O24-H55 171°; C4 on C5 equatorial; C6 on C5 axial; N10 on C9 equatorial; C12 on C9 axial; C17 on C18 equatorial; C20 on C19 equatorial | 0.00 |
| 2 | C1-S2-C3-C4 -143°; C8-C9-N10-O11 62°; C9-N10-O11-H39 -57°; C19-C20-O21-H51 172°; C22-C23-O24-H55 171°; C4 on C5 equatorial; C6 on C5 axial; N10 on C9 equatorial; C12 on C9 axial; C17 on C18 equatorial; C20 on C19 equatorial | 2.84 |
| 3 | C1-S2-C3-C4 -176°; C8-C9-N10-O11 58°; C9-N10-O11-H39 126°; C19-C20-O21-H51 175°; C22-C23-O24-H55 59° | 2.99 |
| 4 | C1-S2-C3-C4 77°; C8-C9-N10-O11 57°; C9-N10-O11-H39 128°; C19-C20-O21-H51 163°; C22-C23-O24-H55 -53°; C4 on C5 equatorial; C6 on C5 axial; N10 on C9 equatorial; C12 on C9 axial; C17 on C18 equatorial; C20 on C19 equatorial | 5.05 |

CS[C@@H]1C[C@@]2(C)CC[C@@]3(NO)CCSCOC[C@H]3[C@H]2[C@H](O)C[C@@H]1O:

| conformer | shape | relative energy (kcal/mol) |
| --- | --- | --- |
| 1 | C1-S2-C3-C4 -173°; C8-C9-N10-O11 74°; C9-N10-O11-H39 -125°; C19-C20-O21-H51 -171°; C22-C23-O24-H55 -158°; hydrogen bond N10-H···O16 2.09 Å | 0.00 |
| 2 | C1-S2-C3-C4 -83°; C8-C9-N10-O11 74°; C9-N10-O11-H39 -125°; C19-C20-O21-H51 -171°; C22-C23-O24-H55 170°; hydrogen bond N10-H···O16 2.09 Å | 1.94 |
| 3 | C1-S2-C3-C4 -159°; C8-C9-N10-O11 178°; C9-N10-O11-H39 115°; C19-C20-O21-H51 166°; C22-C23-O24-H55 -174°; C4 on C5 axial; C6 on C5 equatorial; N10 on C9 axial; C12 on C9 equatorial; C17 on C18 axial; C20 on C19 equatorial | 7.55 |
| 4 | C1-S2-C3-C4 -77°; C8-C9-N10-O11 69°; C9-N10-O11-H39 -129°; C19-C20-O21-H51 53°; C22-C23-O24-H55 -41°; hydrogen bond O24-H···O21 2.02 Å | 9.53 |